# Bonds broken and formed, computed (isolated molecules, 298.15 K, bond dissociation enthalpies in kJ/mol, ±2 kJ/mol)

O=C(NCBr)OCC(F)(F)F + OO → O=C(O)OCC(F)(F)F + ONCBr
Broken: C-N in O=C(NCBr)OCC(F)(F)F 432.3, O-O in OO 209.5
Formed: C-O in O=C(O)OCC(F)(F)F 470.8, N-O in ONCBr 271.9
ΔH = 641.8 - 742.7 = -100.9 kJ/mol

OCc1cocc1Cl + ClCl → OCc1coc(Cl)c1Cl + Cl
Broken: C-H in OCc1cocc1Cl 508.3, Cl-Cl in ClCl 242.0
Formed: C-Cl in OCc1coc(Cl)c1Cl 427.8, H-Cl in Cl 431.1
ΔH = 750.3 - 858.9 = -108.6 kJ/mol